Isomers (calculated, isolated molecules, 298.15 K)

C11H12NPS (±0.03 eV):

isomer                     enthalpy above the lowest of these (eV)
CP(C)c1ccc(-c2ccncc2)s1    0.000
CP(C)C(=S)Cc1ccc(C#N)cc1   0.541
Nc1ccc(C[P@@H]c2cccs2)cc1  0.111

C4H11O4P (±0.018 eV):

isomer            enthalpy above the lowest of these (eV)
CCOP(=O)(OC)OC    1.102
COCOP(OC)OC       3.512
COP(OC)OCCO       3.197
CC(C)COP(=O)(O)O  0.000

C13H14O4 (±0.03 eV):

isomer                                 enthalpy above the lowest of these (eV)
COC(=O)C(=O)CCC(=O)Cc1ccccc1           0.000
COC(=O)C(=O)/C=C/[C@@H](O)c1ccc(C)cc1  0.631

C14H12FN (±0.011 eV):

isomer                       enthalpy above the lowest of these (eV)
Nc1cccc(/C=C\c2ccc(F)cc2)c1  0.114
Nc1cccc(/C=C/c2ccc(F)cc2)c1  0.000

C10H16N6O (±0.012 eV):

isomer                                     enthalpy above the lowest of these (eV)
C[C@@]1(O)CC[C@@H]2NCc3nnc(NN)nc3[C@H]21   0.267
C[C@@]1(O)CC[C@H]2NCc3nnc(NN)nc3[C@H]21    0.104
C[C@@]1(O)CC[C@H]2NCc3nnc(NN)nc3[C@@H]21   0.205
C[C@@]1(O)CC[C@@H]2NCc3nnc(NN)nc3[C@@H]21  0.000

C8H10F2O (±0.02 eV):

isomer                 enthalpy above the lowest of these (eV)
O=C=C(CC(F)F)C1CCC1    0.235
O=C(/C=C\C1CC1)CC(F)F  0.000
CC(=O)CCC=C=CC(F)F     0.126
O=C=C(CC1CCC1)C(F)F    0.289
OC/C=C/C=C/C=C/C(F)F   0.215

C17H12N4O (±0.014 eV):

isomer                                  enthalpy above the lowest of these (eV)
C(=N\c1cccc2n[nH]cc12)/Oc1ccnc2ccccc12  0.000
C(=N/c1cccc2n[nH]cc12)/Oc1ccnc2ccccc12  0.104

C7H12N6O6S (±0.013 eV):

isomer                                    enthalpy above the lowest of these (eV)
CCO/N=C(/C(=O)OCN)n1nc(O)c(S(N)(=O)=O)n1  0.000
CCO/N=C(\C(=O)OCN)n1nc(O)c(S(N)(=O)=O)n1  0.085